## Enthalpies of homolysis, calculated (isolated molecules, 298.15 K, some bonds left out, ±2 kJ/mol)

### c1ccc(SCC2CCCC3CCCOC32)cc1

bond: radicals formed, enthalpy of homolysis (kJ/mol)
C-S: [S]c1ccccc1 + [CH2]C1CCCC2CCCOC12, 281
C-C: [CH2]Sc1ccccc1 + [CH]1CCCC2CCCOC12, 348
C-S: [c]1ccccc1 + [S]CC1CCCC2CCCOC12, 353
C-H: [CH](Sc1ccccc1)C1CCCC2CCCOC12 + [H], 380
C-H: c1ccc(SC[C]2CCCC3CCCOC23)cc1 + [H], 393
C-H: [CH]1CCC2CCCC(CSc3ccccc3)C2O1 + [H], 395
C-H: c1ccc(SCC2CCCC3CCCO[C]32)cc1 + [H], 400
C-H: [CH]1COC2C(C1)CCCC2CSc1ccccc1 + [H], 407
C-H: [CH]1CCC2CCCOC2C1CSc1ccccc1 + [H], 413
C-H: [CH]1CCOC2C1CCCC2CSc1ccccc1 + [H], 415
C-H: [CH]1CC2CCCOC2C(CSc2ccccc2)C1 + [H], 419
C-H: [CH]1CCC(CSc2ccccc2)C2OCCCC12 + [H], 419
C-H: c1ccc(SCC2CCC[C]3CCCOC32)cc1 + [H], 420
C-H: [c]1cccc(SCC2CCCC3CCCOC32)c1 + [H], 458
C-H: [c]1ccccc1SCC1CCCC2CCCOC21 + [H], 461
C-H: [c]1ccc(SCC2CCCC3CCCOC32)cc1 + [H], 487

### C=CCC(N)CNC(C)=O

C-C: [CH2]C=C + CC(=O)NC[CH]N, 286
C-C: C=CC[CH]N + [CH2]NC(C)=O, 328
C-H: C=C[CH]C(N)CNC(C)=O + [H], 365
C-C: C=CCC(N)CN[C]=O + [CH3], 371
C-N: C=CC[CH]CNC(C)=O + [NH2], 371
C-H: C=CC[C](N)CNC(C)=O + [H], 382
C-H: C=CCC(N)[CH]NC(C)=O + [H], 387
C-N: C=CCC(N)C[NH] + C[C]=O, 405
C-N: [CH2]C(N)CC=C + CC([NH])=O, 414
C-H: [CH2]C(=O)NCC(N)CC=C + [H], 414
N-H: C=CCC([NH])CNC(C)=O + [H], 423
C-C: [CH]=C + [CH2]C(N)CNC(C)=O, 425
N-H: C=CCC(N)C[N]C(C)=O + [H], 450
C-H: C=[C]CC(N)CNC(C)=O + [H], 453
C-H: [CH]=CCC(N)CNC(C)=O + [H], 468

### C=CCC(=O)N=CCC(C)=O

C-C: [CH2]C=C + CC(=O)CC=N[C]=O, 242
C-C: [CH2]C=NC(=O)CC=C + C[C]=O, 298
C-N: C=CC[C]=O + CC(=O)CC=[N], 321
C-H: C=C[CH]C(=O)N=CCC(C)=O + [H], 338
C-C: C=CCC(=O)N=CC[C]=O + [CH3], 357
C-C: [CH]=NC(=O)CC=C + [CH2]C(C)=O, 359
C-H: C=CCC(=O)N=C[CH]C(C)=O + [H], 360
C-C: [CH]=C + [CH2]C(=O)N=CCC(C)=O, 398
C-H: [CH2]C(=O)CC=NC(=O)CC=C + [H], 404
C-H: C=CCC(=O)N=[C]CC(C)=O + [H], 414
C-H: C=[C]CC(=O)N=CCC(C)=O + [H], 458
C-H: [CH]=CCC(=O)N=CCC(C)=O + [H], 467

### CC#CCB(C)C

C-H: CC#C[CH]B(C)C + [H], 346
C-H: [CH2]C#CCB(C)C + [H], 378
C-B: [CH2]C#CC + C[B]C, 385
C-H: [CH2]B(C)CC#CC + [H], 402
C-B: C[B]CC#CC + [CH3], 437
C-C: [C]#CC + [CH2]B(C)C, 498
C-C: [CH3] + [C]#CCB(C)C, 517

### COC1CCN(S)CC1

N-S: COC1CC[N]CC1 + [SH], 264
S-H: COC1CCN([S])CC1 + [H], 293
C-O: [CH3] + [O]C1CCN(S)CC1, 351
C-O: C[O] + SN1CC[CH]CC1, 362
C-H: COC1C[CH]N(S)CC1 + [H], 391
C-H: CO[C]1CCN(S)CC1 + [H], 398
C-H: [CH2]OC1CCN(S)CC1 + [H], 398
C-H: COC1[CH]CN(S)CC1 + [H], 422

### NCc1cccc(NCF)c1

C-N: [NH2] + [CH2]c1cccc(NCF)c1, 307
C-N: [NH]c1cccc(CN)c1 + [CH2]F, 337
C-H: N[CH]c1cccc(NCF)c1 + [H], 337
N-H: NCc1cccc([N]CF)c1 + [H], 383
C-C: [CH2]N + FCNc1c[c]ccc1, 399
C-H: NCc1cccc(N[CH]F)c1 + [H], 412
N-H: [NH]Cc1cccc(NCF)c1 + [H], 418
C-N: NCc1c[c]ccc1 + [NH]CF, 427
C-F: [CH2]Nc1cccc(CN)c1 + [F], 457
C-H: NCc1c[c]cc(NCF)c1 + [H], 471
C-H: NCc1[c]c(NCF)ccc1 + [H], 471
C-H: NCc1cc[c]c(NCF)c1 + [H], 473
C-H: NCc1[c]ccc(NCF)c1 + [H], 475

### COC(=O)C(O)C(=O)OCC(C)=O

C-C: CO[C]=O + CC(=O)COC(=O)[CH]O, 316
C-C: COC(=O)[CH]O + CC(=O)CO[C]=O, 321
C-C: [CH2]OC(=O)C(O)C(=O)OC + C[C]=O, 348
C-H: COC(=O)[C](O)C(=O)OCC(C)=O + [H], 349
C-O: COC(=O)C(O)C([O])=O + [CH2]C(C)=O, 352
C-C: COC(=O)C(O)C(=O)OC[C]=O + [CH3], 365
C-O: [CH3] + CC(=O)COC(=O)C(O)C([O])=O, 377
C-O: COC(=O)[CH]C(=O)OCC(C)=O + [OH], 378
C-H: COC(=O)C(O)C(=O)O[CH]C(C)=O + [H], 383
C-H: [CH2]C(=O)COC(=O)C(O)C(=O)OC + [H], 405
C-O: COC(=O)C(O)[C]=O + CC(=O)C[O], 416
C-H: [CH2]OC(=O)C(O)C(=O)OCC(C)=O + [H], 421
C-O: C[O] + CC(=O)COC(=O)C(O)[C]=O, 423
O-H: COC(=O)C([O])C(=O)OCC(C)=O + [H], 471

### O=[N+]([O-])c1ccc(O)o1

O-H: [O]c1ccc([N+](=O)[O-])o1 + [H], 295
C-O: O=[N+]([O-])c1cc[c]o1 + [OH], 503
C-H: O=[N+]([O-])c1[c]cc(O)o1 + [H], 510
C-H: O=[N+]([O-])c1c[c]c(O)o1 + [H], 512